Computed enthalpies of homolysis (gas phase, 298.15 K, machine-learned potential, ±0.02 eV)

**CSc1ccc(C#N)s1**

| bond | radicals formed | enthalpy of homolysis (eV) |
| --- | --- | --- |
| C-C | CSc1cc[c]s1 + [C]#N | 5.887 |
| C-H | CSc1[c]cc(C#N)s1 + hydrogen atom, [H] | 5.067 |
| C-H | CSc1c[c]c(C#N)s1 + hydrogen atom, [H] | 5.063 |
| C-H | [CH2]Sc1ccc(C#N)s1 + hydrogen atom, [H] | 4.102 |
| C-S | C[S] + N#Cc1cc[c]s1 | 3.941 |
| C-S | methyl radical, [CH3] + N#Cc1ccc([S])s1 | 2.739 |

**CCC1CC1C(N)=O**

| bond | radicals formed | enthalpy of homolysis (eV) |
| --- | --- | --- |
| N-H | CCC1CC1C([NH])=O + hydrogen atom, [H] | 4.867 |
| C-H | CCC1[CH]C1C(N)=O + hydrogen atom, [H] | 4.785 |
| C-H | CCC1C[C]1C(N)=O + hydrogen atom, [H] | 4.644 |
| C-H | CC[C]1CC1C(N)=O + hydrogen atom, [H] | 4.599 |
| C-H | [CH2]CC1CC1C(N)=O + hydrogen atom, [H] | 4.404 |
| C-C | CCC1[CH]C1 + N[C]=O | 4.296 |
| C-C | ethyl radical, [CH2]C + NC(=O)C1[CH]C1 | 4.286 |
| C-N | CCC1CC1[C]=O + amino radical, [NH2] | 4.276 |
| C-H | C[CH]C1CC1C(N)=O + hydrogen atom, [H] | 4.197 |
| C-C | methyl radical, [CH3] + [CH2]C1CC1C(N)=O | 3.763 |